# Computed conformers of C[Si](C)(C)[C@H](O)/C=C/C(=O)O (isolated molecules, atoms numbered as in the SMILES, hydrogens last, ±0.4 kJ/mol)

conformer: shape, energy above the lowest (kJ/mol)
- 1: C1-Si2-C5-O6 -179°; Si2-C5-O6-H22 -179°; Si2-C5-C7-C8 107°; C7-C8-C9-O10 2°; C8-C9-O11-H25 -180°, 0.00
- 2: C1-Si2-C5-O6 -180°; Si2-C5-O6-H22 -179°; Si2-C5-C7-C8 106°; C7-C8-C9-O10 -178°; C8-C9-O11-H25 -180°, 1.82
- 3: C1-Si2-C5-O6 56°; Si2-C5-O6-H22 -57°; Si2-C5-C7-C8 115°; C7-C8-C9-O10 1°; C8-C9-O11-H25 180°, 6.06
- 4: C1-Si2-C5-O6 -175°; Si2-C5-O6-H22 179°; Si2-C5-C7-C8 -100°; C7-C8-C9-O10 -180°; C8-C9-O11-H25 180°, 7.24
- 5: C1-Si2-C5-O6 -51°; Si2-C5-O6-H22 52°; Si2-C5-C7-C8 -92°; C7-C8-C9-O10 -1°; C8-C9-O11-H25 -180°, 11.72